**Enthalpies of homolysis of O=C(O)COB(O)O (calculated, gas phase, 298.15 K, ±0.5 kcal/mol)**

bond: radicals formed; enthalpy of homolysis (kcal/mol)
- B-O: O=C(O)CO[B]O + [OH] (hydroxyl radical); 150.5
- B-O: [O]CC(=O)O + O[B]O; 137.9
- O-H: [O]B(O)OCC(=O)O + [H] (hydrogen atom); 121.1
- O-H: [O]C(=O)COB(O)O + [H] (hydrogen atom); 111.0
- C-O: O=[C]COB(O)O + [OH] (hydroxyl radical); 109.2
- C-O: [CH2]C(=O)O + [O]B(O)O; 91.3
- C-C: O=[C]O + [CH2]OB(O)O; 89.3
- C-H: O=C(O)[CH]OB(O)O + [H] (hydrogen atom); 89.1